Calculated positions (Å), relaxed molecules. Atoms in the order of the SMILES, hydrogens last

atom,x (Å),y (Å),z (Å)
C1,1.704,-0.007,-3.551
S2,0.305,1.069,-3.201
O3,-0.865,0.432,-3.843
C4,0.225,0.760,-1.464
C5,0.519,1.667,-0.484
C6,0.348,1.124,0.817
C7,-0.090,-0.173,0.802
C8,-0.401,-1.057,1.944
C9,-0.870,-0.455,3.239
C10,-1.833,-1.229,2.387
S11,-0.297,-0.744,-0.813
H12,1.883,0.055,-4.622
H13,2.572,0.341,-2.995
H14,1.437,-1.024,-3.269
H15,0.840,2.677,-0.695
H16,0.532,1.668,1.730
H17,0.221,-1.937,2.027
H18,-0.991,0.616,3.274
H19,-0.519,-0.907,4.154
H20,-2.580,-0.668,1.846
H21,-2.140,-2.208,2.719

Bonds of each atom but hydrogen, with their lengths:
C1: S2 1.799, H12 1.088, H13 1.088, H14 1.089
S2: C1 1.799, O3 1.479, C4 1.766
O3: S2 1.479
C4: S2 1.766, C5 1.367, S11 1.720
C5: C4 1.367, C6 1.420, H15 1.081
C6: C5 1.420, C7 1.369, H16 1.079
C7: C6 1.369, C8 1.477, S11 1.725
C8: C7 1.477, C9 1.503, C10 1.509, H17 1.081
C9: C8 1.503, C10 1.501, H18 1.078, H19 1.079
C10: C8 1.509, C9 1.501, H20 1.080, H21 1.078
S11: C4 1.720, C7 1.725

Double bond: S2=O3
Aromatic bonds: C4:C5, C4:S11, C5:C6, C6:C7, C7:S11

SMILES: C[S@@](=O)c1ccc(C2CC2)s1

atom,x (Å),y (Å),z (Å)
O1,0.099,-1.831,1.046
C2,0.351,-0.943,-0.044
C3,1.138,0.267,0.392
C4,2.619,0.064,0.792
C5,2.947,1.391,0.072
C6,1.618,1.249,-0.700
C7,-1.013,-0.614,-0.632
O8,-1.633,-1.818,-1.066
C9,-1.926,0.153,0.322
Si10,-3.700,0.171,-0.289
H11,0.940,-2.161,1.369
H12,0.916,-1.474,-0.820
H13,0.603,0.792,1.185
H14,2.858,-0.015,1.850
H15,3.052,-0.787,0.261
H16,3.867,1.442,-0.504
H17,2.914,2.231,0.763
H18,1.026,2.144,-0.878
H19,1.766,0.729,-1.648
H20,-0.859,-0.024,-1.537
H21,-1.553,-2.439,-0.335
H22,-1.893,-0.306,1.313
H23,-1.577,1.182,0.435
H24,-4.387,-1.108,-0.039
H25,-4.441,1.233,0.427
H26,-3.734,0.476,-1.734

Bonds of each atom but hydrogen, with their lengths:
O1: C2 1.428, H11 0.959
C2: O1 1.428, C3 1.508, C7 1.521, H12 1.097
C3: C2 1.508, C4 1.547, C6 1.545, H13 1.091
C4: C3 1.547, C5 1.545, H14 1.088, H15 1.093
C5: C4 1.545, C6 1.543, H16 1.087, H17 1.088
C6: C3 1.545, C5 1.543, H18 1.088, H19 1.091
C7: C2 1.521, O8 1.422, C9 1.527, H20 1.091
O8: C7 1.422, H21 0.962
C9: C7 1.527, Si10 1.876, H22 1.093, H23 1.092
Si10: C9 1.876, H24 1.473, H25 1.480, H26 1.477

SMILES: O[C@H](C1CCC1)[C@@H](O)C[SiH3]

atom,x (Å),y (Å),z (Å)
C1,-1.230,-2.780,-1.407
C2,-0.609,-2.122,-0.611
C3,0.120,-1.283,0.336
C4,-0.373,0.167,0.326
C5,0.324,0.955,1.417
O6,-0.208,2.270,1.406
C7,-0.180,0.826,-1.045
C8,1.235,0.895,-1.410
N9,2.365,0.927,-1.651
H10,-1.768,-3.374,-2.103
H11,0.009,-1.696,1.340
H12,1.186,-1.308,0.095
H13,-1.446,0.176,0.532
H14,0.145,0.472,2.381
H15,1.402,0.967,1.231
H16,0.312,2.817,1.997
H17,-0.708,0.258,-1.810
H18,-0.580,1.837,-1.024

Bonds of each atom but hydrogen, with their lengths:
C1: C2 1.205, H10 1.061
C2: C1 1.205, C3 1.460
C3: C2 1.460, C4 1.532, H11 1.091, H12 1.093
C4: C3 1.532, C5 1.516, C7 1.533, H13 1.093
C5: C4 1.516, O6 1.419, H14 1.093, H15 1.094
O6: C5 1.419, H16 0.959
C7: C4 1.533, C8 1.463, H17 1.089, H18 1.087
C8: C7 1.463, N9 1.156
N9: C8 1.156

Triple bonds: C1#C2, C8#N9

SMILES: C#CC[C@@H](CO)CC#N

atom,x (Å),y (Å),z (Å)
N1,1.840,4.581,-0.925
C2,1.173,3.645,-0.804
C3,0.363,2.441,-0.639
C4,1.195,1.246,-0.210
N5,0.730,0.101,0.069
C6,-0.709,-0.101,-0.016
C7,-1.085,-1.524,0.306
C8,-0.319,-2.294,1.339
C9,-0.196,-2.655,-0.118
H10,-0.419,2.638,0.096
H11,-0.143,2.223,-1.582
H12,2.268,1.394,-0.145
H13,-1.062,0.151,-1.023
H14,-1.215,0.577,0.681
H15,-2.150,-1.709,0.263
H16,-0.869,-2.959,1.986
H17,0.532,-1.801,1.784
H18,0.732,-2.392,-0.602
H19,-0.665,-3.564,-0.461

Bonds of each atom but hydrogen, with their lengths:
N1: C2 1.156
C2: N1 1.156, C3 1.460
C3: C2 1.460, C4 1.518, H10 1.091, H11 1.092
C4: C3 1.518, N5 1.267, H12 1.085
N5: C4 1.267, C6 1.456
C6: N5 1.456, C7 1.507, H13 1.096, H14 1.096
C7: C6 1.507, C8 1.499, C9 1.500, H15 1.082
C8: C7 1.499, C9 1.506, H16 1.079, H17 1.079
C9: C7 1.500, C8 1.506, H18 1.079, H19 1.079

Double bond: C4=N5
Triple bond: N1#C2

SMILES: N#CC/C=N\CC1CC1